Reaction energies, calculated (gas phase, 298.15 K, from a machine-learned potential, ±0.03 eV):

{"reaction": "Cc1ccc2cccc(S(C)(=O)=O)c2c1 + chlorine, ClCl ⇌ Cc1ccc2cccc(S(C)(=O)=O)c2c1Cl + hydrogen chloride, Cl", "delta_h_ev": -0.758, "gibbs_energy_of_reaction_ev": -0.701}
{"reaction": "Cc1ccc2cccc(S(C)(=O)=O)c2c1 + chlorine, ClCl ⇌ Cc1ccc2ccc(Cl)c(S(C)(=O)=O)c2c1 + hydrogen chloride, Cl", "delta_h_ev": -0.899, "gibbs_energy_of_reaction_ev": -0.869}
{"reaction": "CN(C)C(N)CCl ⇌ C=C(N)N(C)C + hydrogen chloride, Cl", "delta_h_ev": 0.269, "gibbs_energy_of_reaction_ev": -0.189}
{"reaction": "CN(C)C(N)CCl + methane, C ⇌ chloroethane, CCCl + CN(C)CN", "delta_h_ev": 0.198, "gibbs_energy_of_reaction_ev": 0.095}
{"reaction": "OCCn1cccc1 + methane, C ⇌ CCn1cccc1 + methanol, CO", "delta_h_ev": 0.296, "gibbs_energy_of_reaction_ev": 0.194}
{"reaction": "OCCn1cccc1 + chlorine, ClCl ⇌ OC(Cl)Cn1cccc1 + hydrogen chloride, Cl", "delta_h_ev": -1.433, "gibbs_energy_of_reaction_ev": -1.390}
{"reaction": "C=CC(C)CCSC + hydrogen chloride, Cl ⇌ CSCCC(C)CCCl", "delta_h_ev": -0.615, "gibbs_energy_of_reaction_ev": -0.130}
{"reaction": "C=CC(C)CCSC + 1,3-butadiene, C=CC=C ⇌ CSCCC(C)C1CC=CCC1", "delta_h_ev": -1.629, "gibbs_energy_of_reaction_ev": -0.953}
{"reaction": "N#CCOc1cccc(CN)c1 + water, O ⇌ NCc1cccc(OCC(N)=O)c1", "delta_h_ev": -0.975, "gibbs_energy_of_reaction_ev": -0.496}
{"reaction": "N#CCOc1cccc(CN)c1 + chlorine, ClCl ⇌ N#CCOc1cccc(C(N)Cl)c1 + hydrogen chloride, Cl", "delta_h_ev": -1.459, "gibbs_energy_of_reaction_ev": -1.412}
{"reaction": "CCC(N)C(=O)OCN + water, O ⇌ CCC(N)C(=O)O + NCO", "delta_h_ev": 0.236, "gibbs_energy_of_reaction_ev": 0.164}
{"reaction": "CCC(N)C(=O)OCN + chlorine, ClCl ⇌ CCC(N)C(=O)OC(N)Cl + hydrogen chloride, Cl", "delta_h_ev": -1.251, "gibbs_energy_of_reaction_ev": -1.216}
{"reaction": "CC1CCCCC1NC(=O)Nc1cnno1 + water, O ⇌ CC1CCCCC1NC(=O)O + Nc1cnno1", "delta_h_ev": -0.027, "gibbs_energy_of_reaction_ev": -0.104}
{"reaction": "CC1CCCCC1NC(=O)Nc1cnno1 + chlorine, ClCl ⇌ CC1CC(Cl)CCC1NC(=O)Nc1cnno1 + hydrogen chloride, Cl", "delta_h_ev": -1.364, "gibbs_energy_of_reaction_ev": -1.329}
{"reaction": "C#Cc1cc(CO)oc1F + nitric acid, O[N+](=O)[O-] ⇌ C#Cc1c(F)oc(CO)c1[N+](=O)[O-] + water, O", "delta_h_ev": -1.084, "gibbs_energy_of_reaction_ev": -0.993}